Bonds broken and formed, calculated (gas phase, 298.15 K, bond dissociation enthalpies in kcal/mol, ±0.5 kcal/mol):

O=Cc1nnon1 + N -> Nc1nnon1 + C=O
Broken: C-C in O=Cc1nnon1 102.5, N-H in N 107.2
Formed: C-N in Nc1nnon1 118.0, C-H in C=O 88.1
ΔH = 209.7 - 206.1 = 3.6 kcal/mol

COC=CS(C)(=O)=O + N -> CN + CS(=O)(=O)C=CO
Broken: C-O in COC=CS(C)(=O)=O 70.2, N-H in N 107.2
Formed: C-N in CN 84.2, O-H in CS(=O)(=O)C=CO 95.8
ΔH = 177.4 - 180.0 = -2.6 kcal/mol

CC#CC[SiH3] + F -> CF + C#CC[SiH3]
Broken: C-C in CC#CC[SiH3] 124.0, F-H in F 136.3
Formed: C-F in CF 110.3, C-H in C#CC[SiH3] 132.0
ΔH = 260.3 - 242.3 = 18.0 kcal/mol